Calculated vibrations (gas phase, harmonic)

CS(=O)(=O)/C=C(\O)Cc1ccc(F)cc1, C10H11FO3S

Vibrational wavenumbers, cm⁻¹: 27, 30, 43, 72, 104, 145, 205, 235, 292, 304, 314, 322, 363, 390, 420, 424, 468, 499, 513, 564, 580, 606, 646, 728, 730, 783, 792, 819, 833, 841, 848, 879, 941, 950, 965, 978, 979, 989, 1036, 1112, 1143, 1159, 1178, 1203, 1233, 1268, 1311, 1320, 1337, 1339, 1356, 1399, 1449, 1459, 1462, 1471, 1475, 1556, 1644, 1662, 1673, 3048, 3060, 3091, 3165, 3176, 3180, 3184, 3217, 3218, 3228, 3468
Zero-point energy: 124.2 kcal/mol
Entropy at 298.15 K (vibrations below 60 cm^-1 counted as 60): 497.8 J/(mol K)
Rotational constants (GHz): 1.002, 0.264, 0.238

C[C@@H]1C[C@@](C)(/C=N/c2cccnc2)CN1, C12H17N3

Vibrational wavenumbers, cm⁻¹: 24, 33, 72, 77, 127, 168, 207, 242, 250, 269, 283, 326, 356, 392, 416, 448, 478, 504, 543, 570, 591, 630, 700, 725, 777, 822, 825, 862, 886, 919, 930, 944, 957, 973, 977, 999, 1002, 1018, 1040, 1058, 1061, 1080, 1122, 1127, 1138, 1181, 1201, 1214, 1239, 1249, 1255, 1263, 1300, 1308, 1334, 1357, 1385, 1388, 1398, 1404, 1418, 1444, 1449, 1494, 1499, 1501, 1505, 1508, 1511, 1524, 1614, 1632, 1702, 2937, 3004, 3006, 3029, 3035, 3046, 3095, 3096, 3106, 3110, 3120, 3122, 3161, 3178, 3196, 3211, 3530
Zero-point energy: 173.3 kcal/mol
Entropy at 298.15 K (vibrations below 60 cm^-1 counted as 60): 491.0 J/(mol K)
Rotational constants (GHz): 1.617, 0.255, 0.242